**Reaction thermochemistry (calculated, isolated molecules, 298.15 K, ±2 kJ/mol)**

reaction: heat of reaction (kJ/mol) | Gibbs energy of reaction (kJ/mol)
CCC(C)(C)CS + methane (C) -> CCC(C)(C)C + methanethiol (CS): 16 | 6
CCC(C)(C)CS + chlorine (ClCl) -> CCC(C)(C)C(S)Cl + hydrogen chloride (Cl): -116 | -112
CCC(C)(C)CS + methane (C) -> CCC(C)C + CCS: 21 | 9
CCC(C)(C)CS + chlorine (ClCl) -> CC(C)(CS)CCCl + hydrogen chloride (Cl): -116 | -116
CCCC(C)(C)C(=O)O + chlorine (ClCl) -> CCCC(C)(CCl)C(=O)O + hydrogen chloride (Cl): -118 | -115
CCCC(C)(C)C(=O)O + chlorine (ClCl) -> CC(C)(CCCCl)C(=O)O + hydrogen chloride (Cl): -121 | -117
CCCC(C)(C)C(=O)O + methane (C) -> CCCC(C)(C)C + formic acid (O=CO): 39 | 31
CCCC(C)(C)C(=O)O -> CCCC(C)C + carbon dioxide (O=C=O): -21 | -67